Isomers (computed, isolated molecules, 298.15 K)

C11H19NO (±0.2 kcal/mol)

{"isomer": "CC(=O)[C@]12CCCCC[C@@H]1NCC2", "delta_h_relative_to_the_lowest_isomer_listed_kcal_per_mol": 1.4}
{"isomer": "CC(=O)[C@]12CCCCC[C@H]1NCC2", "delta_h_relative_to_the_lowest_isomer_listed_kcal_per_mol": 0.0}

C8H8O3 (±0.5 kcal/mol)

{"isomer": "C#CCOC(=O)OCC#CC", "delta_h_relative_to_the_lowest_isomer_listed_kcal_per_mol": 93.7}
{"isomer": "COCC1=CC(=O)C=CC1=O", "delta_h_relative_to_the_lowest_isomer_listed_kcal_per_mol": 46.6}
{"isomer": "O=C1C=CC(=O)C(CCO)=C1", "delta_h_relative_to_the_lowest_isomer_listed_kcal_per_mol": 35.7}
{"isomer": "CC(=O)O[C@H]1C=CC=CC1=O", "delta_h_relative_to_the_lowest_isomer_listed_kcal_per_mol": 28.2}
{"isomer": "O=COCOc1ccccc1", "delta_h_relative_to_the_lowest_isomer_listed_kcal_per_mol": 22.1}
{"isomer": "O=C(O)OCc1ccccc1", "delta_h_relative_to_the_lowest_isomer_listed_kcal_per_mol": 0.0}